# Electron affinities of radicals, computed (isolated molecules, 298.15 K, machine-learned potential, ±1.8 kJ/mol)

radical: anion | electron affinity (kJ/mol)
[CH2]C(=O)OC1CN1: [CH2-]C(=O)OC1CN1 | 190.4